## Electron affinities of radicals, computed (gas phase, 298.15 K, ±0.03 eV)

{"radical": "CC(C)(C)[C](O)C(=O)OCS(C)(=O)=O", "anion": "CC(C)(C)[C-](O)C(=O)OCS(C)(=O)=O", "electron_affinity_ev": 1.962}
{"radical": "CC(C)(C)C([O])C(=O)OCS(C)(=O)=O", "anion": "CC(C)(C)C([O-])C(=O)OCS(C)(=O)=O", "electron_affinity_ev": 3.173}
{"radical": "CC(C)(C)C(O)C(=O)O[CH]S(C)(=O)=O", "anion": "CC(C)(C)C(O)C(=O)O[CH-]S(C)(=O)=O", "electron_affinity_ev": 2.519}
{"radical": "[CH2]S(=O)(=O)COC(=O)C(O)C(C)(C)C", "anion": "[CH2-]S(=O)(=O)COC(=O)C(O)C(C)(C)C", "electron_affinity_ev": 2.765}
{"radical": "C=CC=C[C](O)C(C)=O", "anion": "C=CC=C[C-](O)C(C)=O", "electron_affinity_ev": 1.734}
{"radical": "C=CC=CC([O])C(C)=O", "anion": "C=CC=CC([O-])C(C)=O", "electron_affinity_ev": 2.621}
{"radical": "[CH2]C(=O)C(O)C=CC=C", "anion": "C=CC=CC(O)C([CH2-])=O", "electron_affinity_ev": 2.436}